Bond lengths and angles of C1CC[C@H]2CC[C@@H]3CCCN[C@H]3C[C@H]2SC1 (calculated, isolated molecules, atoms numbered as in the SMILES, hydrogens last):

bond	length (Å)
C1-C2	1.524
C2-C3	1.530
C3-C4	1.537
C4-C5	1.536
C5-C6	1.530
C6-C7	1.527
C7-C8	1.527
C8-C9	1.524
C9-C10	1.519
C10-N11	1.459
N11-C12	1.460
C12-C13	1.525
C13-C14	1.534
C14-S15	1.820
S15-C16	1.809
C16-C1	1.523
C14-C4	1.540
C12-C7	1.527

angle	value (degrees)
C2-C1-C16	115.3
C1-C2-C3	116.4
C2-C3-C4	114.3
C3-C4-C5	109.1
C3-C4-C14	115.3
C5-C4-C14	111.8
C4-C5-C6	117.1
C5-C6-C7	113.7
C6-C7-C8	111.4
C6-C7-C12	114.0
C8-C7-C12	109.1
C7-C8-C9	111.3
C8-C9-C10	110.3
C9-C10-N11	109.5